# Geometry (computed, gas phase, Å, at the energy minimum)

## COC(=O)OC(=O)c1cccc(Oc2cccs2)c1, C13H10O5S

Rotational constants (GHz): 0.601, 0.170, 0.144

29
COC(=O)OC(=O)c1cccc(Oc2cccs2)c1 C13H10O5S
O 3.024 -2.109 -2.193
H -0.418 0.910 4.198
H 2.851 -2.053 -4.256
H -4.676 2.852 -1.293
H -4.014 -0.660 1.191
O -2.171 1.036 2.386
C -0.015 0.667 3.225
C -3.897 0.342 0.809
O 2.756 -0.493 -0.722
C -0.394 0.394 0.854
O 3.760 -0.038 -2.700
O 0.714 -0.315 -1.646
H 4.495 -2.332 -3.643
S -3.043 2.755 0.513
C 3.220 -0.820 -1.984
H 2.853 -0.237 1.655
H -5.400 0.379 -0.817
H -1.039 0.410 -0.012
C 1.815 0.024 1.793
C -0.863 0.700 2.120
C 3.442 -2.552 -3.493
H 3.263 -3.620 -3.504
C 0.953 0.058 0.702
C 1.318 0.328 3.056
C 1.408 -0.263 -0.670
C -4.637 0.908 -0.268
H 1.974 0.305 3.914
C -3.002 1.230 1.321
C -4.279 2.196 -0.537

## O=C(NCC(F)(F)F)OCCc1ccccc1, C11H12F3NO2

Rotational constants (GHz): 0.721, 0.291, 0.230

29
O=C(NCC(F)(F)F)OCCc1ccccc1 C11H12F3NO2
C 0.970 -1.389 0.915
C 0.583 -2.096 -0.355
F 0.695 2.373 -1.800
C -1.345 -0.102 -1.582
O -1.525 -0.860 -0.489
N -1.855 1.145 -1.365
H -2.478 2.849 -2.399
H 1.023 -1.597 -1.217
H 1.296 -1.940 4.252
C 1.286 -0.031 0.900
C -0.926 -2.164 -0.544
O -0.832 -0.470 -2.612
F -0.656 3.623 -0.685
C 1.290 -1.400 3.315
C -0.441 3.066 -1.887
C 0.975 -2.064 2.135
H 1.845 1.691 2.049
C -1.610 2.200 -2.302
F -0.254 4.056 -2.762
H 1.292 0.505 -0.041
H -1.379 1.757 -3.267
C 1.600 0.638 2.078
H 0.738 -3.121 2.160
H -1.175 -2.632 -1.494
C 1.602 -0.045 3.289
H -1.396 -2.706 0.272
H -2.126 1.368 -0.424
H 0.954 -3.123 -0.344
H 1.851 0.472 4.205